Bonds broken and formed (calculated, isolated molecules, 298.15 K, bond dissociation enthalpies in kcal/mol, from a machine-learned potential, ±0.5 kcal/mol)

CSCC(=O)OO + ClCl (chlorine) -> Cl (hydrogen chloride) + CSC(Cl)C(=O)OO; broken H-C in CSCC(=O)OO 85.4, Cl-Cl in ClCl (chlorine) 57.8; formed H-Cl in Cl (hydrogen chloride) 103.0, C-Cl in CSC(Cl)C(=O)OO 64.6; ΔH 143.2 - 167.6 = -24.4 kcal/mol